Vibrations, calculated (gas phase, harmonic):

COc1c[nH]c(Oc2ccccc2)c1, C11H11NO2:

Frequencies (harmonic, cm-1): 27, 46, 50, 106, 195, 218, 243, 268, 298, 306, 392, 418, 422, 504, 518, 570, 614, 622, 649, 674, 697, 702, 756, 765, 798, 838, 845, 909, 976, 981, 999, 1014, 1019, 1045, 1081, 1100, 1120, 1170, 1183, 1186, 1194, 1216, 1242, 1272, 1324, 1332, 1355, 1447, 1477, 1492, 1499, 1500, 1519, 1527, 1577, 1638, 1643, 1656, 3011, 3074, 3157, 3185, 3192, 3203, 3209, 3214, 3279, 3291, 3696
Zero-point energy: 125.4 kcal/mol
Entropy at 298.15 K (vibrations below 60 cm^-1 counted as 60): 458.2 J/(mol K)
Rotational constants (GHz): 2.171, 0.319, 0.303

CSc1cccc(/C=C\CCN)c1, C11H15NS:

Frequencies (harmonic, cm-1): 28, 50, 79, 97, 116, 172, 182, 203, 239, 268, 293, 316, 354, 404, 425, 450, 469, 496, 586, 672, 688, 717, 748, 758, 810, 841, 875, 902, 910, 919, 953, 970, 988, 990, 997, 1005, 1013, 1107, 1109, 1122, 1133, 1170, 1188, 1214, 1231, 1284, 1312, 1340, 1352, 1355, 1370, 1425, 1445, 1453, 1475, 1488, 1493, 1516, 1522, 1614, 1636, 1653, 1694, 2981, 3037, 3047, 3077, 3112, 3129, 3139, 3150, 3151, 3175, 3183, 3200, 3210, 3489, 3578
Zero-point energy: 149.2 kcal/mol
Entropy at 298.15 K (vibrations below 60 cm^-1 counted as 60): 483.6 J/(mol K)
Rotational constants (GHz): 0.862, 0.544, 0.352